Conformers of CC(C)[C@H]1CC[C@@H](C#N)C1=O (calculated, gas phase, atoms numbered as in the SMILES, hydrogens last, from a machine-learned potential, ±0.1 kcal/mol):

conformer: shape, energy above the lowest (kcal/mol)
- 1: C1-C2-C4-C5 -60°, 0.00
- 2: C1-C2-C4-C5 163°, 0.72
- 3: C1-C2-C4-C5 71°, 0.75
- 4: C1-C2-C4-C5 47°, 0.94
- 5: C1-C2-C4-C5 179°, 1.49